**Computed isomers of C11H20N2O3S (gas phase, 298.15 K, from a machine-learned potential, ±0.012 eV)**

isomer: ΔH relative to the lowest isomer listed (eV)
NS(=O)(=O)[C@@H]1CC[C@@]2(/C=N\O)CCCC[C@H]2C1: 0.130
NS(=O)(=O)[C@@H]1CC[C@@]2(/C=N/O)CCCC[C@H]2C1: 0.115
NS(=O)(=O)[C@@H]1CC[C@@]2(/C=N\O)CCCC[C@@H]2C1: 0.057
NS(=O)(=O)[C@@H]1CC[C@@]2(/C=N/O)CCCC[C@@H]2C1: 0.000